Geometry (calculated, gas phase, Å, at the energy minimum)

19
C6H9NO3
H -2.0971 -2.2861 -0.1593
H -1.1153 4.2573 -0.0021
C 1.1406 -2.1514 1.1029
H 1.3077 -1.6741 2.0706
O 0.3722 1.6295 -1.0406
O 0.2122 4.0977 -1.5388
C -1.1475 -2.6097 0.2445
C -0.1827 -1.7372 0.5359
H 1.1872 -3.2294 1.2386
N -0.5165 2.3386 -0.1841
O 1.2008 -0.3453 -1.4841
H -0.1613 0.3018 1.2332
H 1.9512 -1.8480 0.4412
C -0.4958 3.5636 -0.5478
C 0.4585 0.2798 -0.7878
H -1.0056 -3.6701 0.3983
C -0.3948 -0.2644 0.3296
H -1.4350 -0.0371 0.0986
H 0.7212 3.3843 -1.9489

Structure: C=C(C)CC(=O)O/N=C\O

22
C7H8F3NO3
C -0.1669 0.3080 2.4907
C 1.0200 0.6606 2.9860
O -1.8965 -0.2348 -0.1765
C -1.0077 0.4818 0.1644
O 1.4929 -0.2356 -3.6137
H -1.8385 -0.7283 3.3344
C -0.8714 -0.9551 2.8830
N 0.0787 0.0934 -1.8332
H -0.2793 -1.5258 3.5943
H 1.5304 0.0359 3.7056
H -1.8918 1.3990 1.8294
C 0.5356 -0.9372 -4.3028
O 0.1075 0.7585 -0.5914
F 1.0961 -1.2912 -5.4433
H 2.0387 0.8131 -1.9683
F -0.5274 -0.1981 -4.5624
F 0.1571 -2.0251 -3.6587
C 1.2041 0.2675 -2.3855
H -0.3362 2.1232 1.3590
H -1.0728 -1.5788 2.0116
H 1.5052 1.5793 2.6873
C -0.8777 1.1896 1.4904

Structure: C=C(C)CC(=O)O/N=C/OC(F)(F)F

18
C6H7NO4
H -2.7964 -0.4645 3.1020
H 2.2528 -0.2354 -2.5915
C -2.3588 -0.0082 1.0879
C 0.2881 0.1430 -1.9603
H -0.6313 -0.9039 2.0942
O -0.6373 0.0310 -0.9619
C 2.3610 0.5778 -0.6383
N -0.1061 -0.5050 0.2317
H -2.7061 0.3969 0.1500
O 2.0057 1.6835 -0.3352
H -4.1679 0.3024 2.1303
O -0.0763 0.5677 -3.0153
C 1.6951 -0.3050 -1.6597
H 1.7146 -1.3327 -1.3083
O 3.4559 -0.0150 -0.1283
H 3.8500 0.6217 0.4815
C -0.9913 -0.4944 1.1578
C -3.1517 -0.0598 2.1635

Structure: C=C/C=N\OC(=O)CC(=O)O

27
C9H15NO2
C 1.6251 -0.7838 -0.8132
H 1.5475 -2.7363 2.0372
H 2.3553 -1.3803 -1.3609
C -4.0697 3.0098 -2.3805
H 1.8048 0.2680 -1.0399
H 3.8864 -1.3658 0.6280
H -5.0361 3.1205 -2.8477
H 2.1442 -3.1565 0.4288
O -0.9605 0.8168 0.2353
C 0.7891 -0.1360 1.4733
O -1.3919 -1.1529 1.2884
H 3.4205 0.3105 0.9315
H -4.5035 1.1598 -1.4527
H 1.1085 0.8999 1.3644
H 3.2778 -0.8953 2.2167
C -2.4872 1.7882 -0.9885
N -2.2742 0.7480 -0.2740
H -3.3414 3.7924 -2.5462
H 0.6336 -1.0455 -1.1851
C 1.7478 -1.0528 0.6848
C 3.1671 -0.7290 1.1442
C -3.7811 1.9463 -1.6236
C 1.4446 -2.5206 0.9729
H 0.8239 -0.4065 2.5286
H 0.4321 -2.7857 0.6744
H -1.7212 2.5481 -1.1236
C -0.6416 -0.2615 1.0274

Structure: C=C/C=N/OC(=O)CC(C)(C)C

18
C6H7F2NO2
H 4.0389 0.2539 0.4586
F 3.1178 0.7305 2.1520
H 2.5286 -1.7877 0.1625
N -0.7455 0.4278 -0.8210
O 0.0894 -0.3238 0.0427
F 4.2641 -1.1117 1.8956
C -3.0149 0.8062 -1.2968
C 2.2291 -0.9288 0.7630
H -5.0853 1.0536 -1.6181
O 1.8481 0.8260 -0.8331
C 3.4663 -0.2223 1.2499
H -4.6090 -0.1145 -0.2676
H 1.6563 -1.2853 1.6152
C -1.9636 0.1621 -0.5338
H -2.2195 -0.5292 0.2647
C 1.4071 -0.0152 -0.1107
C -4.3068 0.5700 -1.0485
H -2.7011 1.4886 -2.0745

Structure: C=C/C=N/OC(=O)CC(F)F

22
C8H11NO2
H -3.4026 4.3275 -1.8675
C -0.9911 2.7124 -0.0509
O 0.5206 1.5513 1.0229
H 0.4814 -4.5165 1.1049
H 0.9051 -0.4703 -0.7595
C -2.6301 4.1508 -1.1351
C 0.7692 -0.7868 0.2755
H -0.6849 3.5015 0.6308
N -0.4478 1.5547 0.0008
C 1.2043 -3.1630 -0.3361
H 2.6342 -1.8150 0.4980
C 0.6724 -4.3186 0.0582
C -2.0270 2.9618 -1.0337
H -2.3623 4.9705 -0.4824
H 1.3828 -2.9983 -1.3942
H -0.3010 -0.9627 0.3848
H 0.4214 -5.0954 -0.6492
C 1.5712 -2.0444 0.5873
C 1.1674 0.3488 1.1774
H 1.4019 -2.3426 1.6215
O 2.0065 0.2964 2.0286
H -2.2916 2.1379 -1.6823

Structure: C=C/C=N/OC(=O)CCC=C